Reaction enthalpies from bond strengths (computed, gas phase, 298.15 K, bond dissociation enthalpies in kJ/mol, from a machine-learned potential, ±2 kJ/mol)

O=P(O)(O)OCC1CCC1 + F (hydrogen fluoride) -> FC1CCC1 (fluorocyclobutane) + COP(=O)(O)O (methyl phosphate); broken C-C in O=P(O)(O)OCC1CCC1 384.9, F-H in F (hydrogen fluoride) 570.3; formed C-F in FC1CCC1 (fluorocyclobutane) 488.4, C-H in COP(=O)(O)O (methyl phosphate) 419.0; ΔH 955.2 - 907.4 = 47.8 kJ/mol